**Heats of reaction, calculated (isolated molecules, 298.15 K, machine-learned potential, ±3 kJ/mol)**

reaction                                                                                                   type                                             reaction enthalpy (kJ/mol)  Gibbs energy of reaction (kJ/mol)
O=[N+]([O-])c1cnn[nH]1 + O[N+](=O)[O-] → O=[N+]([O-])c1nn[nH]c1[N+](=O)[O-] + O                            nitration of the aromatic ring with nitric acid  -61                         -56
O=[N+]([O-])c1cnn[nH]1 + ClCl → O=[N+]([O-])c1[nH]nnc1Cl + Cl                                              chlorination of the aromatic ring                -98                         -96
O=[N+]([O-])c1cnn[nH]1 + 3 [H][H] → Nc1cnn[nH]1 + 2 O                                                      reduction of the nitro group with hydrogen       -478                        -466
O=[N+]([O-])c1cnnc([N+](=O)[O-])c1 + ClCl → O=[N+]([O-])c1cnnc([N+](=O)[O-])c1Cl + Cl                      chlorination of the aromatic ring                -77                         -76
O=[N+]([O-])c1cnnc([N+](=O)[O-])c1 + ClCl → O=[N+]([O-])c1cc([N+](=O)[O-])c(Cl)nn1 + Cl                    chlorination of the aromatic ring                -94                         -92
O=[N+]([O-])c1cnnc([N+](=O)[O-])c1 + O[N+](=O)[O-] → O=[N+]([O-])c1cc([N+](=O)[O-])c([N+](=O)[O-])nn1 + O  nitration of the aromatic ring with nitric acid  -61                         -55
O=[N+]([O-])c1cnnc([N+](=O)[O-])c1 + O[N+](=O)[O-] → O=[N+]([O-])c1cnnc([N+](=O)[O-])c1[N+](=O)[O-] + O    nitration of the aromatic ring with nitric acid  -41                         -35
O=[N+]([O-])c1cnnc([N+](=O)[O-])c1 + 3 [H][H] → Nc1cnnc([N+](=O)[O-])c1 + 2 O                              reduction of the nitro group with hydrogen       -506                        -492
O=[N+]([O-])c1cnnc([N+](=O)[O-])c1 + 3 [H][H] → Nc1cc([N+](=O)[O-])cnn1 + 2 O                              reduction of the nitro group with hydrogen       -520                        -506
O=[N+]([O-])c1cnnnc1 + ClCl → O=[N+]([O-])c1cnnnc1Cl + Cl                                                  chlorination of the aromatic ring                -98                         -97
O=[N+]([O-])c1cnnnc1 + 3 [H][H] → Nc1cnnnc1 + 2 O                                                          reduction of the nitro group with hydrogen       -500                        -487
O=[N+]([O-])c1cnnnc1 + O[N+](=O)[O-] → O=[N+]([O-])c1cnnnc1[N+](=O)[O-] + O                                nitration of the aromatic ring with nitric acid  -64                         -59